Geometry (computed, gas phase, Å, at the energy minimum):

42
C13H18N6O4S
O 2.3267 1.1006 -2.0327
C 0.1357 -0.3926 3.8653
H -1.6546 -2.3854 -1.2321
C 1.2900 1.4581 -2.8290
N -0.7221 2.2740 -3.6355
H -2.8521 0.2017 2.2662
C 1.5684 1.0595 -4.1215
C -1.5425 0.3128 -0.2372
C 1.1500 -1.0539 2.9510
H 0.7731 -2.6689 -0.6771
C 0.2847 -1.6982 -0.5850
C -1.3240 -0.6685 3.5147
O -1.7314 3.1549 -1.0975
O -1.5083 -0.3377 -1.4974
H -1.3222 1.0406 2.2328
H 0.3372 -0.7369 4.8818
H -2.2280 -1.4117 0.7464
H 1.0022 -0.9374 -0.9038
N 0.7396 1.2571 -5.1392
H 0.2988 0.6876 3.8544
H -2.4815 0.8634 -0.2210
C -1.4487 -0.6665 0.9261
H 4.1105 0.1411 -2.4936
N -0.3976 1.8758 -4.8670
H -0.6241 -1.8116 -2.5420
H -1.9423 -0.3144 4.3403
C 3.1902 0.5013 -2.9189
H -0.2674 -2.3921 1.3803
C -0.1098 -1.4298 0.8764
N 2.8169 0.4382 -4.1453
C -0.9127 -1.6295 -1.5087
S -0.4203 2.6334 -0.9727
H 1.0910 -2.1442 3.0827
C -1.7721 0.0465 2.2412
H 0.3730 1.0165 0.3968
H -1.5016 -1.7459 3.4410
O 0.6824 3.3952 -0.4889
C 0.0855 2.0794 -2.5959
H 1.8434 -0.9508 1.0618
N 0.9834 -0.7058 1.5365
H 2.1514 -0.7429 3.2485
N -0.4705 1.2869 -0.1023
SMILES: O=S(=O)(N[C@H]1OCC[C@H]2NCCCC[C@H]21)c1nnnc2ncoc12

42
C13H18N6O4S
H -1.8302 -0.2807 -3.6942
N 1.6067 -0.0936 3.0520
H -1.7585 -2.0487 -3.6134
C -1.6829 -1.1311 -3.0246
N -1.4550 1.2159 0.4231
H 1.3995 -1.5477 -0.1534
H -3.7539 -1.0971 -2.3715
H -1.6545 2.1128 0.0039
H 2.5202 -2.0880 -3.7723
H 1.6605 1.1366 -1.5580
S -1.9753 1.1037 1.9434
C -0.1493 1.7166 3.9901
H -0.2238 -1.9117 -1.7011
C -0.4532 0.9872 2.8684
C -2.7537 -1.1378 -1.9482
C 1.0806 1.4740 4.5879
C -0.2680 0.2153 -1.4870
O -2.6354 -0.1358 2.1561
H 2.7164 -0.4625 0.1693
C 1.1124 0.4856 -0.8754
N 0.7719 -1.0589 -3.3368
O -2.5431 2.3585 2.3028
O -2.6479 -0.0046 -1.1007
C 2.7458 -1.2223 -1.8287
C 1.9869 -0.7375 -0.5934
H -0.2081 3.7141 6.3939
C 0.1073 2.9579 5.6965
N 0.4440 0.0945 2.4408
H 0.4216 -1.4264 -4.2112
H 1.5420 -2.8570 -2.5206
N 1.9551 0.5879 4.1348
O -0.7882 2.6739 4.6971
H -2.6705 -2.0501 -1.3454
H -0.5415 1.0672 -2.1189
C -1.3905 0.0749 -0.4569
H 0.9735 1.0491 0.0465
H 3.5128 -1.9382 -1.5246
H -1.2296 -0.8079 0.1712
C 1.8964 -1.8865 -2.9010
H 3.2627 -0.3672 -2.2712
N 1.2135 2.3037 5.6971
C -0.3166 -1.0379 -2.3664
SMILES: O=S(=O)(N[C@H]1OCC[C@H]2NCCCC[C@@H]21)c1nnnc2ncoc12

44
C15H21N3O3S2
H -0.7216 4.2995 0.2312
C 1.2708 -3.4148 0.2196
H -2.5794 5.2504 -1.1334
H -2.1393 0.3035 -2.7466
H 0.7952 -4.1594 0.8619
H 2.0847 -0.5952 2.1096
C 0.6268 -1.1506 -0.3756
H 2.3240 -3.6786 0.1273
H 2.6549 -2.2464 2.2740
H 3.8148 0.0547 -1.1609
S -0.7987 -1.6640 -2.7159
N -3.9416 3.7921 -0.6411
C 1.8023 -0.6713 -1.2426
C -0.2155 -2.2145 -1.0976
H 2.7887 0.7791 0.0545
H 4.3314 -0.7931 1.1313
O 0.2274 2.9068 2.3034
C -4.1558 2.6785 0.0620
C 3.4721 -1.1756 0.5798
H -2.4986 -0.7030 -1.3187
C -1.9314 2.6454 0.8953
H -1.1502 -0.4416 0.5982
H 0.8915 1.6264 0.2235
C -2.7261 4.3416 -0.5653
H 3.8040 -2.0836 0.0688
C -0.3417 -0.0252 -0.0150
H 1.4469 0.0882 -1.9387
H -3.4035 1.1670 1.4126
S -0.6344 1.8803 1.8216
C -1.7040 -0.2914 -1.9497
H 0.1454 -4.2105 -1.3415
C 3.0107 -0.1608 -0.4559
H 0.2678 -2.0340 1.5442
O -1.2503 0.9264 2.6832
C -1.6854 3.8134 0.1882
H -5.1514 2.2594 -0.0021
H 2.1203 -1.5197 -1.8517
C 1.0928 -1.9999 0.8266
N 0.2645 1.0316 0.7487
C 2.3393 -1.4950 1.5465
H -1.1238 -2.3844 -0.4945
O -0.8893 0.5720 -1.1900
N 0.6533 -3.3654 -1.1228
C -3.1877 2.0617 0.8475
SMILES: O=S(=O)(N[C@H]1OCS[C@H]2NC[C@H]3CCCC[C@@]312)c1ccncc1

44
C15H21N3O3S2
N -0.6937 -2.7805 2.1311
H -1.4746 -2.6917 2.7751
H -1.0853 2.2837 1.0147
H -0.9233 -0.5665 3.2339
H -0.2298 2.0367 -5.0280
C 1.7571 0.6734 -2.6798
H -2.6845 0.5224 0.5571
C -0.9744 -2.0472 0.9080
C 0.4711 1.3619 -4.5543
H -0.3246 1.0380 -0.2897
H 1.6006 -1.1624 -0.2315
O -0.6311 -0.7600 -1.2747
C 1.7964 -0.4840 -4.7537
C 0.8570 1.5698 -3.2344
H 2.9741 -1.0672 -3.0431
H 2.1542 -1.2843 -5.3875
H 1.3203 -2.1839 2.0619
O 3.5576 0.3235 -0.8515
C 0.4334 -1.9734 2.6620
C -1.5337 1.7777 1.8726
C -1.9857 -1.1358 -1.3075
O 1.8682 2.1440 -0.5685
S 2.2337 0.8305 -0.9855
C 0.6172 0.7582 2.8431
H -1.0297 1.5542 3.9560
H -2.3925 2.3873 2.1569
H 0.4801 2.4031 -2.6606
C -0.5122 1.7854 3.0207
H -2.6426 -0.2790 -1.1721
H -2.1501 -1.5666 -2.2901
H 0.6436 -2.2450 3.6942
N 0.9178 0.3559 -5.3082
H -2.6640 -0.0595 2.2030
H -0.1416 -2.3212 0.2585
C 2.2521 -0.3722 -3.4461
H 1.3079 1.0574 2.0565
H 1.1877 0.6772 3.7699
S -2.4300 -2.4475 -0.0659
C -0.8315 -0.5225 1.1596
N 1.2872 -0.2047 -0.1408
C -0.1420 -0.0237 -0.1299
H -0.1078 2.7926 3.1243
C -2.0423 0.3889 1.4262
C -0.0902 -0.5431 2.5182
SMILES: O=S(=O)(N[C@H]1OCS[C@@H]2NC[C@H]3CCCC[C@]312)c1ccncc1